Computed conformers of CC[C@@]1(NO)C[C@H](C(=O)OC(C)=O)S[C@@H]1F (gas phase, atoms numbered as in the SMILES, hydrogens last, from a machine-learned potential, ±0.4 kJ/mol)

conformer  shape                                                                                                                         relative energy (kJ/mol)
1          C1-C2-C3-N4 57°; C2-C3-N4-O5 51°; C3-N4-O5-H23 110°; C6-C7-C8-O9 38°; C7-C8-O10-C11 -45°; hydrogen bond O5-H···O9 2.04 Å      0.0
2          C1-C2-C3-N4 55°; C2-C3-N4-O5 50°; C3-N4-O5-H23 131°; C6-C7-C8-O9 49°; C7-C8-O10-C11 147°                                      1.9
3          C1-C2-C3-N4 -59°; C2-C3-N4-O5 -65°; C3-N4-O5-H23 126°; C6-C7-C8-O9 -9°; C7-C8-O10-C11 163°                                    5.1
4          C1-C2-C3-N4 55°; C2-C3-N4-O5 47°; C3-N4-O5-H23 133°; C6-C7-C8-O9 -131°; C7-C8-O10-C11 -152°; hydrogen bond O5-H···O13 1.93 Å  10.7